Calculated geometry and vibrations (gas phase, Å, at the energy minimum)

O=C1C[C@@H](CO)CCN1Cl, C6H10ClNO2:

20
O=C1C[C@@H](CO)CCN1Cl
H -0.963 1.285 -1.306
C -0.357 -1.422 1.489
O 1.464 2.050 -1.507
Cl -2.914 -1.561 1.993
C 1.708 0.769 -0.946
O -0.192 -2.147 2.444
H -2.829 -0.116 -0.343
H 1.782 0.008 -1.731
N -1.609 -1.088 1.009
C 0.805 -0.900 0.666
H 1.026 -1.670 -0.079
H 2.643 0.764 -0.378
H 2.202 2.284 -2.069
C 0.552 0.430 -0.030
H -2.066 0.953 0.835
C -0.767 0.353 -0.779
C -1.902 0.087 0.188
H 0.479 1.223 0.722
H 1.655 -0.854 1.344
H -0.717 -0.448 -1.522

Harmonic vibrations (cm^-1): 65, 86, 128, 168, 200, 235, 260, 266, 310, 384, 407, 478, 545, 605, 637, 681, 830, 888, 921, 975, 995, 1011, 1074, 1108, 1116, 1159, 1178, 1193, 1233, 1242, 1279, 1303, 1309, 1323, 1352, 1382, 1417, 1430, 1462, 1473, 1496, 1526, 1530, 1758, 2993, 3022, 3023, 3035, 3038, 3048, 3107, 3115, 3116, 3863
Zero-point energy: 429.3 kJ/mol
Entropy at 298.15 K (vibrations below 60 cm^-1 counted as 60): 415.9 J/(mol K)
Rotational constants (GHz): 2.607, 0.622, 0.518

O=C1C[C@@H](CO)CCN1c1ccccc1, C12H15NO2:

30
O=C1C[C@@H](CO)CCN1c1ccccc1
H 0.655 2.531 1.583
O 2.119 1.226 0.158
H 2.840 -1.116 -0.338
H 1.558 -3.677 1.176
C 1.891 -1.130 0.195
N -0.019 0.446 0.053
H -1.116 -0.742 -1.300
C -2.168 3.311 -0.929
H 2.543 -3.692 -0.299
C -0.713 4.010 0.845
H -0.357 -1.978 1.375
O 0.673 -4.583 -0.473
H -1.100 -2.779 -0.013
H -0.366 4.770 1.530
C 0.970 -2.234 -0.294
C 1.523 -3.590 0.084
C -0.412 -1.988 0.282
C -1.729 4.300 -0.061
C -0.572 1.758 0.004
C -1.592 2.045 -0.901
H 2.127 -1.291 1.252
H -1.887 -0.418 0.248
C -0.937 -0.663 -0.223
H -2.173 5.285 -0.086
C 1.348 0.285 0.114
H -1.937 1.290 -1.592
H -2.956 3.520 -1.639
C -0.136 2.749 0.884
H 1.024 -5.446 -0.252
H 0.901 -2.197 -1.386

Harmonic vibrations (cm^-1): 42, 50, 80, 96, 127, 163, 185, 240, 259, 271, 294, 370, 399, 406, 413, 480, 512, 524, 592, 620, 625, 674, 704, 715, 772, 834, 844, 894, 912, 922, 977, 982, 993, 1001, 1018, 1021, 1053, 1072, 1105, 1111, 1119, 1164, 1172, 1180, 1193, 1204, 1232, 1246, 1278, 1296, 1308, 1311, 1325, 1338, 1356, 1374, 1384, 1418, 1451, 1460, 1472, 1492, 1497, 1525, 1529, 1536, 1636, 1649, 1730, 2992, 3009, 3018, 3027, 3034, 3045, 3094, 3109, 3110, 3184, 3192, 3204, 3212, 3234, 3863
Zero-point energy: 667.3 kJ/mol
Entropy at 298.15 K (vibrations below 60 cm^-1 counted as 60): 482.1 J/(mol K)
Rotational constants (GHz): 1.685, 0.299, 0.266

O=C1C[C@@H](Cc2ccccc2)CCN1, C12H15NO:

29
O=C1C[C@@H](Cc2ccccc2)CCN1
H 0.467 -4.471 0.354
C -0.392 -3.493 2.059
H -1.127 -0.552 -1.662
H -1.813 -0.417 2.009
C -0.303 -2.533 -0.149
C -0.689 2.150 -1.246
H -1.659 2.543 -0.947
H 1.504 -0.264 -0.162
C -0.945 -1.381 0.300
C 1.179 0.619 -0.713
C 2.073 1.787 -0.348
H 1.271 0.399 -1.781
H 2.122 1.874 0.742
H -0.021 -2.612 -1.192
H -0.186 -4.309 2.736
C -0.028 -3.583 0.722
C -1.034 -2.347 2.520
H -2.243 0.120 -0.484
N 1.578 3.023 -0.932
H 2.170 3.837 -0.901
H -0.782 1.839 -2.291
C -0.269 0.957 -0.397
H -0.327 1.240 0.661
C -1.215 -0.225 -0.623
C -1.306 -1.302 1.646
H -1.328 -2.271 3.558
C 0.282 3.311 -1.234
H 3.088 1.621 -0.709
O -0.068 4.440 -1.534

Harmonic vibrations (cm^-1): 32, 44, 59, 106, 130, 196, 229, 246, 349, 396, 411, 418, 460, 492, 524, 540, 604, 629, 657, 676, 712, 762, 808, 827, 859, 862, 883, 927, 948, 977, 987, 988, 1005, 1019, 1050, 1073, 1099, 1113, 1124, 1150, 1173, 1186, 1199, 1203, 1235, 1266, 1287, 1298, 1331, 1332, 1352, 1367, 1370, 1391, 1407, 1413, 1466, 1486, 1491, 1494, 1502, 1533, 1536, 1632, 1654, 1751, 3003, 3008, 3026, 3029, 3036, 3074, 3084, 3095, 3110, 3166, 3170, 3185, 3195, 3207, 3610
Zero-point energy: 656.3 kJ/mol
Entropy at 298.15 K (vibrations below 60 cm^-1 counted as 60): 460.9 J/(mol K)
Rotational constants (GHz): 1.868, 0.316, 0.303

O=C1C[C@@H](Cc2ccccc2)CCN1F, C12H14FNO:

29
O=C1C[C@@H](Cc2ccccc2)CCN1F
O 3.755 0.927 2.474
H 1.574 0.497 -1.381
H -0.861 1.836 1.118
C 0.733 0.497 0.597
H 0.610 -0.934 -1.022
H -2.073 -0.380 1.737
C -3.026 -0.544 -1.997
H 1.457 1.889 2.114
C -0.537 1.272 0.240
H -0.297 2.002 -0.537
C 1.327 -0.229 -0.601
H -3.862 -1.900 0.989
C -3.693 -1.345 -1.079
H 3.075 -1.416 -1.069
C -1.655 0.380 -0.226
H 2.340 -1.797 0.497
F 4.643 -0.810 0.797
C 1.787 1.434 1.182
H -3.294 -0.580 -3.044
N 3.524 -0.067 0.419
H -1.499 0.937 -2.291
C 2.579 -0.989 -0.202
H -4.481 -2.008 -1.407
C -2.334 -0.428 0.687
H 0.475 -0.251 1.355
H 1.992 2.238 0.470
C -3.344 -1.285 0.267
C -2.013 0.312 -1.571
C 3.098 0.740 1.482

Harmonic vibrations (cm^-1): 33, 43, 54, 99, 123, 194, 231, 245, 278, 341, 349, 383, 398, 411, 457, 503, 538, 590, 629, 643, 693, 712, 720, 764, 830, 834, 860, 875, 926, 941, 964, 988, 1006, 1013, 1019, 1039, 1051, 1076, 1102, 1115, 1139, 1157, 1173, 1177, 1199, 1205, 1235, 1249, 1283, 1297, 1315, 1330, 1342, 1352, 1367, 1390, 1409, 1415, 1471, 1486, 1491, 1495, 1532, 1534, 1633, 1654, 1795, 3010, 3025, 3028, 3037, 3043, 3075, 3100, 3119, 3121, 3166, 3170, 3187, 3196, 3208
Zero-point energy: 632.1 kJ/mol
Entropy at 298.15 K (vibrations below 60 cm^-1 counted as 60): 475.5 J/(mol K)
Rotational constants (GHz): 1.574, 0.266, 0.253

O=C1C[C@@H](Cl)CCN1CO, C6H10ClNO2:

20
O=C1C[C@@H](Cl)CCN1CO
O -1.455 1.065 -2.331
C 0.882 0.301 1.749
C -1.060 -0.241 -2.011
N -0.322 -0.319 -0.762
C -1.105 -0.495 0.458
H 1.499 0.151 2.630
O 1.375 0.721 -1.824
C 1.721 0.262 0.489
H -1.732 0.385 0.618
H -1.966 -0.830 -1.899
C -0.223 -0.732 1.667
H -0.432 -0.663 -2.793
H -1.761 -1.352 0.311
H -0.833 -0.718 2.568
C 0.910 0.265 -0.788
H -0.645 1.535 -2.554
H 0.252 -1.714 1.593
H 2.307 -0.661 0.493
Cl 0.173 1.942 1.948
H 2.415 1.096 0.438

Harmonic vibrations (cm^-1): 53, 77, 114, 158, 228, 312, 344, 356, 406, 487, 499, 536, 562, 652, 667, 721, 779, 899, 907, 952, 988, 1026, 1068, 1084, 1114, 1132, 1186, 1205, 1226, 1270, 1301, 1311, 1339, 1371, 1390, 1398, 1412, 1440, 1460, 1484, 1487, 1509, 1535, 1719, 3040, 3043, 3047, 3076, 3091, 3112, 3117, 3139, 3140, 3791
Zero-point energy: 435.2 kJ/mol
Entropy at 298.15 K (vibrations below 60 cm^-1 counted as 60): 405.0 J/(mol K)
Rotational constants (GHz): 1.764, 0.837, 0.795

O=C1C[C@@H](Cl)CCN1c1ccccc1, C11H12ClNO:

26
O=C1C[C@@H](Cl)CCN1c1ccccc1
H 3.930 1.134 0.940
H -4.196 0.676 0.229
H -0.061 0.030 2.016
C -2.073 0.424 0.130
Cl 2.466 2.848 0.353
C -1.293 -1.526 -1.051
C 0.547 0.586 1.304
C 2.001 0.544 1.722
O 1.022 -0.326 -2.161
N 0.324 -0.007 -0.017
C -3.662 -1.097 -0.856
C -1.021 -0.365 -0.329
C 2.886 1.121 0.639
C 1.270 -0.004 -1.015
H 3.213 -0.630 -0.521
H -2.809 -2.784 -1.876
C 2.702 0.330 -0.636
H -4.683 -1.382 -1.061
H -1.874 1.331 0.682
H 3.145 0.831 -1.491
C -3.389 0.055 -0.132
H -0.478 -2.134 -1.411
H 0.208 1.624 1.313
H 2.118 1.092 2.655
H 2.315 -0.489 1.891
C -2.608 -1.883 -1.314

Harmonic vibrations (cm^-1): 38, 46, 78, 102, 158, 223, 286, 309, 315, 364, 400, 412, 485, 501, 544, 573, 597, 625, 660, 703, 709, 749, 776, 843, 866, 914, 928, 940, 982, 996, 1002, 1020, 1023, 1054, 1063, 1106, 1123, 1172, 1181, 1190, 1203, 1225, 1268, 1291, 1308, 1324, 1342, 1350, 1368, 1387, 1393, 1453, 1464, 1484, 1493, 1528, 1536, 1637, 1650, 1736, 3040, 3043, 3046, 3099, 3111, 3116, 3136, 3185, 3193, 3205, 3212, 3231
Zero-point energy: 556.9 kJ/mol
Entropy at 298.15 K (vibrations below 60 cm^-1 counted as 60): 454.1 J/(mol K)
Rotational constants (GHz): 1.397, 0.360, 0.326